# Computed electron affinities of radicals (isolated molecules, 298.15 K, from a machine-learned potential, ±0.02 eV)

| radical | anion | electron affinity (eV) |
| --- | --- | --- |
| [S]c1ccc2cccc(C3CC3)c2c1 | [S-]c1ccc2cccc(C3CC3)c2c1 | 2.482 |
| [S]c1ccc2cccc(Cl)c2c1 | [S-]c1ccc2cccc(Cl)c2c1 | 2.648 |
| [S]c1ccc2cccc(S)c2c1 | [S-]c1ccc2cccc(S)c2c1 | 2.644 |
| [S]c1cccc2ccc(S)cc12 | [S-]c1cccc2ccc(S)cc12 | 2.570 |
| [S]c1ccc2ccccc2c1 | [S-]c1ccc2ccccc2c1 | 2.493 |
| [S]c1cccc2ccc(-c3ccccc3)cc12 | [S-]c1cccc2ccc(-c3ccccc3)cc12 | 2.553 |